A relaxed molecule: calculated positions (Å); atoms in no particular order

| atom | x (Å) | y (Å) | z (Å) |
| --- | --- | --- | --- |
| C1 | -0.669 | -0.773 | 0.970 |
| C2 | 1.355 | -0.609 | -0.334 |
| N3 | -0.118 | 1.256 | -0.202 |
| C4 | 0.997 | 0.614 | -0.766 |
| H5 | 2.270 | -1.052 | -0.692 |
| C6 | 0.550 | -1.254 | 0.691 |
| H7 | -1.956 | 0.936 | 0.702 |
| Br8 | -0.743 | 2.669 | -1.267 |
| H9 | -1.299 | -1.216 | 1.728 |
| H10 | 1.592 | 1.200 | -1.447 |
| H11 | 0.953 | -2.096 | 1.234 |
| H12 | -1.711 | -0.031 | -0.761 |
| C13 | -1.223 | 0.358 | 0.146 |

SMILES: BrN1C=CC=CC1